Computed isomers of C10H6N6O2S3 (gas phase, 298.15 K, machine-learned potential, ±0.3 kcal/mol):

isomer: ΔH relative to the lowest isomer listed (kcal/mol)
- O=S(=O)(c1cnns1)c1cccnc1/C=N\c1nncs1: 0.0
- O=S(=O)(c1cnns1)c1cccnc1/C=N/c1nncs1: 0.1